Isomers, calculated (gas phase, 298.15 K)

C17H16N6 (±4 kJ/mol):

{"isomer": "Nc1cc2cnccc2cc1/N=N/[C@@H]1c2ncccc2C[C@H]1N", "delta_h_relative_to_the_lowest_isomer_listed_kj_per_mol": 0.0}
{"isomer": "c1cc(CCCc2ccncc2)cc(/N=N/c2nccnn2)c1", "delta_h_relative_to_the_lowest_isomer_listed_kj_per_mol": 172.8}

C12H13NO4 (±1.1 kJ/mol):

{"isomer": "COC(=O)[C@@H](O)/C=C/C(=O)c1ccc(N)cc1", "delta_h_relative_to_the_lowest_isomer_listed_kj_per_mol": 0.0}
{"isomer": "COC(=O)[C@@H](O)/C=C\\C(=O)c1ccc(N)cc1", "delta_h_relative_to_the_lowest_isomer_listed_kj_per_mol": 11.3}

C13H18O (±3 kJ/mol):

{"isomer": "CC[C@@H]1CC[C@@H](Oc2ccccc2)C1", "delta_h_relative_to_the_lowest_isomer_listed_kj_per_mol": 0.0}
{"isomer": "COc1cccc(/C=C/C(C)(C)C)c1", "delta_h_relative_to_the_lowest_isomer_listed_kj_per_mol": 47.5}
{"isomer": "CC(C)(C)C/C=C/c1cccc(O)c1", "delta_h_relative_to_the_lowest_isomer_listed_kj_per_mol": 0.7}

C18H19NO3 (±1.3 kJ/mol):

{"isomer": "N#CCc1ccc(OC(=O)[C@@H]2CC[C@@H]3C[C@@H]32)c(OC2CC2)c1", "delta_h_relative_to_the_lowest_isomer_listed_kj_per_mol": 1.0}
{"isomer": "N#CCc1ccc(OC(=O)[C@@H]2CC[C@H]3C[C@H]32)c(OC2CC2)c1", "delta_h_relative_to_the_lowest_isomer_listed_kj_per_mol": 0.0}

C7H7NS2 (±1.9 kJ/mol):

{"isomer": "N#C[C@@H](S)Cc1cccs1", "delta_h_relative_to_the_lowest_isomer_listed_kj_per_mol": 31.0}
{"isomer": "N#CCSCc1cccs1", "delta_h_relative_to_the_lowest_isomer_listed_kj_per_mol": 31.7}
{"isomer": "CSc1ccc(CC#N)s1", "delta_h_relative_to_the_lowest_isomer_listed_kj_per_mol": 35.1}
{"isomer": "c1cc2c(cn1)SCSC2", "delta_h_relative_to_the_lowest_isomer_listed_kj_per_mol": 0.0}
{"isomer": "S/N=C/C=C/c1cccs1", "delta_h_relative_to_the_lowest_isomer_listed_kj_per_mol": 102.1}

C11H13NO4S (±1.1 kJ/mol):

{"isomer": "CS(=O)(=O)[C@@H]1COC(=O)[C@@H]1c1ccc(N)cc1", "delta_h_relative_to_the_lowest_isomer_listed_kj_per_mol": 10.7}
{"isomer": "CS(=O)(=O)[C@@H]1COC(=O)[C@H]1c1ccc(N)cc1", "delta_h_relative_to_the_lowest_isomer_listed_kj_per_mol": 0.0}

C10H12O3S (±3 kJ/mol):

{"isomer": "CC(=O)CCSC(=O)Cc1ccco1", "delta_h_relative_to_the_lowest_isomer_listed_kj_per_mol": 37.8}
{"isomer": "C[C@@H](Cc1cccs1)OC(=O)CC=O", "delta_h_relative_to_the_lowest_isomer_listed_kj_per_mol": 0.0}
{"isomer": "COS(=O)(=O)c1cccc(C2CC2)c1", "delta_h_relative_to_the_lowest_isomer_listed_kj_per_mol": 110.2}
{"isomer": "O=C(CCO)CCC(=O)c1cccs1", "delta_h_relative_to_the_lowest_isomer_listed_kj_per_mol": 4.0}
{"isomer": "C[S@@](=O)C/C(O)=C\\Oc1ccccc1", "delta_h_relative_to_the_lowest_isomer_listed_kj_per_mol": 137.6}
{"isomer": "CS(=O)(=O)[C@@H](O)/C=C/c1ccccc1", "delta_h_relative_to_the_lowest_isomer_listed_kj_per_mol": 63.2}

C9H15NO2 (±0.9 kJ/mol):

{"isomer": "O=[N+]([O-])C/C=C\\C1CCCCC1", "delta_h_relative_to_the_lowest_isomer_listed_kj_per_mol": 4.2}
{"isomer": "O=[N+]([O-])C/C=C/C1CCCCC1", "delta_h_relative_to_the_lowest_isomer_listed_kj_per_mol": 0.0}